Reaction energies (calculated, isolated molecules, 298.15 K, ±0.6 to 1.2 kcal/mol)

reaction	type	reaction enthalpy (kcal/mol)
ON=Cc1cocn1 + nitric acid, O[N+](=O)[O-] -> O=[N+]([O-])c1nc(C=NO)co1 + water, O	nitration of the aromatic ring with nitric acid	-18.4
ON=Cc1cocn1 + nitric acid, O[N+](=O)[O-] -> O=[N+]([O-])c1ocnc1C=NO + water, O	nitration of the aromatic ring with nitric acid	-18.7
N#CN1CCN([N+](=O)[O-])CC1 + water, O -> NC(=O)N1CCN([N+](=O)[O-])CC1	addition of water to the C≡N bond	-30.7
N#CN1CCN([N+](=O)[O-])CC1 + chlorine, ClCl -> N#CN1CCN([N+](=O)[O-])CC1Cl + hydrogen chloride, Cl	chlorination of a saturated carbon	-29.3
C#Cc1nc2ccc(C(C)C)cc2[nH]1 + chlorine, ClCl -> C#Cc1nc2c(Cl)cc(C(C)C)cc2[nH]1 + hydrogen chloride, Cl	chlorination of the aromatic ring	-28.3
C#Cc1nc2ccc(C(C)C)cc2[nH]1 + chlorine, ClCl -> C#Cc1nc2ccc(C(C)(C)Cl)cc2[nH]1 + hydrogen chloride, Cl	chlorination of a saturated carbon	-31.0
CSCC=Cc1cccc(C(C)(C)C)c1 + chlorine, ClCl -> CC(C)(C)c1cccc(C=CCSCCl)c1 + hydrogen chloride, Cl	chlorination of a saturated carbon	-28.5
CSCC=Cc1cccc(C(C)(C)C)c1 + hydrogen chloride, Cl -> CSCCC(Cl)c1cccc(C(C)(C)C)c1	addition of hydrogen chloride to the C=C bond	-11.8
CCOC(=O)C(O)[N+](=O)[O-] + methane, C -> ethane, CC + COC(=O)C(O)[N+](=O)[O-]	exchange of groups with methane	6.1
CCOC(=O)C(O)[N+](=O)[O-] + methane, C -> CC(O)[N+](=O)[O-] + CCOC=O	exchange of groups with methane	1.7
CNc1nn[nH]c1CCC(C(=O)OC)c1onc(P(C)CF)c1C + methane, C -> CNc1nn[nH]c1CCCC(=O)OC + Cc1onc(P(C)CF)c1C	exchange of groups with methane	2.2
CNc1nn[nH]c1CCC(C(=O)OC)c1onc(P(C)CF)c1C + chlorine, ClCl -> CNc1nn[nH]c1CCC(C(=O)OC)c1onc(P(CF)CCl)c1C + hydrogen chloride, Cl	chlorination of a saturated carbon	-22.5
C#CC1CCC(SC)C1 + chlorine, ClCl -> C#CC1CCC(SCCl)C1 + hydrogen chloride, Cl	chlorination of a saturated carbon	-27.9
C#CC1CCC(SC)C1 + chlorine, ClCl -> C#CC1(Cl)CCC(SC)C1 + hydrogen chloride, Cl	chlorination of a saturated carbon	-29.9
O=C(O)CC(=O)OCF + chlorine, ClCl -> O=C(O)CC(=O)OC(F)Cl + hydrogen chloride, Cl	chlorination of a saturated carbon	-28.1
O=C(O)CC(=O)OCF + methane, C -> CCC(=O)OCF + formic acid, O=CO	exchange of groups with methane	5.4
O=C(COC(F)(F)F)c1nnccc1F + water, O -> OC(O)(COC(F)(F)F)c1nnccc1F	hydration of the carbonyl group	-10.8
O=C(COC(F)(F)F)c1nnccc1F + methylamine, CN -> CN=C(COC(F)(F)F)c1nnccc1F + water, O	imine formation with methylamine	-4.6
NC(=O)CS(N)(=O)=O + chlorine, ClCl -> NC(=O)C(Cl)S(N)(=O)=O + hydrogen chloride, Cl	chlorination of a saturated carbon	-23.0
NC(=O)CS(N)(=O)=O + water, O -> ammonia, N + NS(=O)(=O)CC(=O)O	hydrolysis of the C(=O)-N bond	3.4
COC(=O)CCC(C)Cc1ccccc1 + chlorine, ClCl -> COC(=O)CCC(C)C(Cl)c1ccccc1 + hydrogen chloride, Cl	chlorination of a saturated carbon	-29.1
COC(=O)CCC(C)Cc1ccccc1 + water, O -> CC(CCC(=O)O)Cc1ccccc1 + methanol, CO	hydrolysis of the C(=O)-O bond	4.9
CN(C)c1cc(Cl)ccn1 + nitric acid, O[N+](=O)[O-] -> CN(C)c1nccc(Cl)c1[N+](=O)[O-] + water, O	nitration of the aromatic ring with nitric acid	-19.4
CN(C)c1cc(Cl)ccn1 + nitric acid, O[N+](=O)[O-] -> CN(C)c1cc(Cl)cc([N+](=O)[O-])n1 + water, O	nitration of the aromatic ring with nitric acid	-29.3